Vibrations (calculated, isolated molecules, harmonic)

CC(=O)[C@@H](CO)[C@@H]1CC[C@@H]2CCCCC[C@@H]2C1, C15H26O2:

Vibrational wavenumbers, cm⁻¹: 33, 47, 62, 89, 110, 138, 158, 165, 172, 214, 242, 269, 276, 286, 316, 318, 353, 376, 392, 434, 453, 458, 509, 520, 545, 559, 614, 627, 699, 758, 801, 809, 824, 848, 856, 868, 919, 924, 940, 967, 975, 981, 985, 1001, 1018, 1032, 1052, 1071, 1083, 1090, 1108, 1111, 1125, 1132, 1148, 1156, 1174, 1196, 1211, 1224, 1232, 1234, 1251, 1260, 1288, 1298, 1306, 1318, 1334, 1340, 1346, 1367, 1369, 1377, 1381, 1385, 1387, 1392, 1396, 1400, 1401, 1404, 1414, 1420, 1455, 1470, 1480, 1483, 1486, 1489, 1493, 1495, 1498, 1503, 1509, 1526, 1749, 2986, 2989, 2998, 3003, 3008, 3011, 3012, 3015, 3020, 3023, 3024, 3029, 3037, 3039, 3051, 3057, 3059, 3061, 3067, 3069, 3072, 3087, 3102, 3108, 3162, 3745
Zero-point energy: 1032 kJ/mol
Entropy at 298.15 K (vibrations below 60 cm^-1 counted as 60): 544.4 J/(mol K)
Rotational constants (GHz): 0.894, 0.252, 0.220

CC(=O)[C@@H](CO)[C@@H]1CC[C@@H]2CCCCC[C@H]2C1, C15H26O2:

Vibrational wavenumbers, cm⁻¹: 36, 50, 61, 68, 117, 133, 149, 157, 186, 210, 232, 257, 291, 310, 326, 336, 353, 366, 385, 419, 462, 475, 504, 530, 548, 560, 600, 645, 681, 747, 766, 807, 828, 844, 862, 882, 906, 922, 945, 973, 976, 985, 988, 1005, 1011, 1033, 1046, 1064, 1081, 1090, 1105, 1118, 1122, 1134, 1140, 1157, 1190, 1191, 1202, 1228, 1234, 1237, 1248, 1256, 1282, 1297, 1309, 1312, 1322, 1342, 1351, 1362, 1370, 1377, 1382, 1384, 1385, 1392, 1395, 1399, 1404, 1408, 1409, 1413, 1454, 1469, 1481, 1484, 1488, 1492, 1494, 1496, 1504, 1507, 1512, 1530, 1750, 2972, 2985, 2989, 3000, 3006, 3012, 3016, 3022, 3024, 3026, 3030, 3036, 3044, 3050, 3053, 3054, 3062, 3064, 3070, 3071, 3079, 3088, 3096, 3105, 3161, 3751
Zero-point energy: 1032 kJ/mol
Entropy at 298.15 K (vibrations below 60 cm^-1 counted as 60): 545.7 J/(mol K)
Rotational constants (GHz): 0.889, 0.270, 0.232

N#Cc1ccc(N2C[C@@H]2c2ccco2)cc1, C13H10N2O:

Vibrational wavenumbers, cm⁻¹: 33, 54, 62, 94, 123, 174, 176, 235, 277, 362, 401, 414, 438, 500, 524, 555, 569, 606, 627, 655, 662, 724, 744, 753, 794, 824, 837, 855, 881, 889, 900, 921, 966, 968, 980, 999, 1033, 1035, 1098, 1103, 1129, 1138, 1161, 1183, 1188, 1201, 1223, 1239, 1297, 1315, 1332, 1360, 1391, 1426, 1446, 1506, 1547, 1552, 1611, 1645, 1655, 2275, 3123, 3177, 3193, 3197, 3210, 3212, 3222, 3258, 3270, 3294
Zero-point energy: 525 kJ/mol
Entropy at 298.15 K (vibrations below 60 cm^-1 counted as 60): 474.5 J/(mol K)
Rotational constants (GHz): 0.952, 0.379, 0.310

CS/C=C/C=C/C=C/CCl, C8H11ClS:

Vibrational wavenumbers, cm⁻¹: 27, 39, 60, 79, 123, 143, 161, 189, 221, 260, 278, 363, 383, 407, 531, 542, 719, 738, 791, 836, 854, 887, 921, 936, 972, 979, 998, 1019, 1099, 1153, 1164, 1186, 1226, 1271, 1292, 1310, 1322, 1328, 1359, 1367, 1478, 1490, 1491, 1610, 1664, 1693, 3050, 3087, 3139, 3140, 3140, 3143, 3148, 3152, 3153, 3158, 3167
Zero-point energy: 439 kJ/mol
Entropy at 298.15 K (vibrations below 60 cm^-1 counted as 60): 471.7 J/(mol K)
Rotational constants (GHz): 6.309, 0.179, 0.178